Calculated positions (Å) and forces (eV/Å, ±0.009), one bond to hydrogen stretched or pressed. Atoms in the order of the SMILES, hydrogens last

molecule,bond,relaxed length (Å),length (Å),"force on H, away from its neighbour (eV/Å)",energy above the relaxed shape (eV)
O=C(CCO)OO[N+](=O)[O-],C4–H14,1.09,1.01,3.73,0.15
O=CN(CCCl)CC1CC1,C8–H18,1.08,0.95,6.59,0.38
C=C[C@H]1NC(=O)[C@H]1c1ccc(N)cc1,C3–H18,1.08,1.00,3.63,0.14
CO/C(CC1CCC1)=N/CC(C)C,C12–H31,1.09,1.42,-4.45,0.98
C=C(C)/C=C(/C)c1ccc([N+](=O)[O-])cc1,C9–H26,1.08,0.95,6.81,0.39
COC/C(O)=C/F,C3–H11,1.09,1.21,-2.48,0.15

# O=C(CCO)OO[N+](=O)[O-]

Positions:
O1 -0.68 1.05 -0.03
C2 0.25 0.32 -0.11
C3 0.29 -1.08 -0.65
C4 -1.11 -1.55 -1.01
O5 -1.68 -0.79 -2.05
O6 1.52 0.66 0.33
O7 1.56 1.99 0.77
N8 1.05 2.05 2.17
O9 1.10 3.17 2.56
O10 0.70 1.02 2.65
H11 0.92 -1.08 -1.54
H12 0.76 -1.73 0.09
H13 -1.75 -1.53 -0.12
H14 -1.06 -2.50 -1.34
H15 -1.86 0.08 -1.69

Forces:
O1 -0.01 0.01 0.00
C2 0.02 -0.01 0.01
C3 0.03 0.05 0.03
C4 -0.18 3.31 1.20
O5 -0.03 0.07 -0.01
O6 0.00 -0.01 0.00
O7 0.00 0.00 -0.01
N8 0.02 0.03 -0.02
O9 0.00 0.03 0.01
O10 -0.02 -0.06 0.02
H11 0.00 0.00 0.00
H12 -0.01 0.01 -0.01
H13 0.00 0.06 0.03
H14 0.19 -3.51 -1.24
H15 -0.01 0.01 -0.02

# O=CN(CCCl)CC1CC1

Positions:
O1 -2.15 2.35 -1.07
C2 -1.96 1.16 -0.87
N3 -0.77 0.63 -0.48
C4 0.33 1.55 -0.25
C5 0.97 2.03 -1.53
Cl6 1.77 0.70 -2.41
C7 -0.61 -0.80 -0.28
C8 -0.32 -1.18 1.15
C9 0.24 -2.55 1.40
C10 1.10 -1.34 1.60
H11 -2.74 0.41 -1.00
H12 1.06 1.05 0.38
H13 -0.06 2.43 0.27
H14 1.74 2.77 -1.32
H15 0.23 2.46 -2.20
H16 0.18 -1.17 -0.93
H17 -1.54 -1.26 -0.61
H18 -0.94 -0.85 1.79
H19 -0.10 -3.08 2.27
H20 0.44 -3.16 0.53
H21 1.88 -1.16 0.87
H22 1.35 -1.05 2.61

Forces:
O1 0.02 -0.08 0.02
C2 -0.01 0.10 -0.01
N3 0.01 0.04 0.04
C4 -0.03 0.00 -0.03
C5 0.00 0.01 -0.01
Cl6 0.00 -0.01 0.00
C7 0.08 -0.07 -0.03
C8 4.17 -2.23 -4.36
C9 0.06 0.02 -0.09
C10 0.01 -0.05 -0.07
H11 -0.01 -0.01 -0.01
H12 0.01 -0.01 0.02
H13 0.00 0.00 0.00
H14 0.00 0.00 0.00
H15 0.00 0.00 0.01
H16 0.00 0.00 -0.03
H17 0.00 0.00 0.00
H18 -4.29 2.28 4.46
H19 -0.01 -0.01 0.02
H20 0.00 0.01 0.04
H21 0.01 -0.01 0.00
H22 0.00 0.01 0.03

# C=C[C@H]1NC(=O)[C@H]1c1ccc(N)cc1

Positions:
C1 0.34 2.53 2.20
C2 -0.26 1.39 1.84
C3 0.15 0.06 2.37
N4 -0.96 -0.77 2.87
C5 -0.79 -1.79 1.99
O6 -1.37 -2.83 1.83
C7 0.40 -1.09 1.32
C8 0.27 -0.75 -0.14
C9 -0.88 -1.03 -0.87
C10 -0.99 -0.66 -2.20
C11 0.06 0.01 -2.84
N12 -0.07 0.44 -4.17
C13 1.22 0.29 -2.11
C14 1.32 -0.08 -0.79
H15 1.15 2.53 2.91
H16 0.03 3.48 1.78
H17 -1.07 1.40 1.12
H18 0.90 0.16 3.03
H19 -1.60 -0.64 3.64
H20 1.34 -1.61 1.52
H21 -1.69 -1.56 -0.40
H22 -1.89 -0.89 -2.75
H23 0.80 0.54 -4.65
H24 -0.73 -0.10 -4.71
H25 2.03 0.81 -2.60
H26 2.22 0.15 -0.24

Forces:
C1 0.00 0.00 0.02
C2 -0.07 -0.02 -0.08
C3 -2.55 -0.27 -2.29
N4 -0.03 -0.07 -0.04
C5 -0.01 0.01 0.01
O6 0.00 0.01 0.00
C7 -0.06 0.02 0.00
C8 0.02 0.02 -0.03
C9 0.01 0.00 -0.01
C10 0.00 0.00 0.02
C11 -0.01 0.00 -0.02
N12 -0.02 -0.02 -0.01
C13 0.00 0.01 -0.03
C14 -0.04 -0.03 0.03
H15 0.01 0.00 0.00
H16 0.01 0.00 0.00
H17 -0.01 0.02 -0.01
H18 2.71 0.32 2.39
H19 -0.02 0.00 0.02
H20 0.02 -0.01 0.00
H21 -0.01 0.00 0.00
H22 0.00 0.00 0.00
H23 0.00 0.00 0.00
H24 0.02 0.02 0.02
H25 0.00 0.00 0.00
H26 0.02 0.01 0.01

# CO/C(CC1CCC1)=N/CC(C)C

Positions:
C1 -2.55 1.72 -1.68
O2 -1.43 2.07 -0.87
C3 -1.08 1.15 0.06
C4 0.16 1.61 0.79
C5 1.42 1.07 0.13
C6 1.76 1.52 -1.31
C7 3.25 1.53 -0.90
C8 2.79 1.63 0.58
N9 -1.74 0.08 0.18
C10 -1.36 -0.91 1.16
C11 -1.36 -2.31 0.54
C12 -1.15 -3.36 1.62
C13 -0.30 -2.42 -0.54
H14 -2.67 2.55 -2.37
H15 -2.36 0.80 -2.22
H16 -3.44 1.59 -1.07
H17 0.11 1.30 1.83
H18 0.18 2.70 0.76
H19 1.43 -0.02 0.18
H20 1.39 2.53 -1.49
H21 1.45 0.87 -2.13
H22 3.72 0.56 -1.09
H23 3.88 2.32 -1.28
H24 3.34 1.08 1.33
H25 2.69 2.67 0.89
H26 -0.38 -0.73 1.61
H27 -2.10 -0.89 1.97
H28 -2.34 -2.45 0.08
H29 -0.19 -3.22 2.12
H30 -1.16 -4.36 1.20
H31 -2.16 -3.29 2.61
H32 -0.42 -1.65 -1.30
H33 0.70 -2.32 -0.11
H34 -0.34 -3.39 -1.03

Forces:
C1 0.01 0.00 0.01
O2 -0.02 0.00 -0.02
C3 0.02 0.02 0.02
C4 0.00 0.00 -0.01
C5 -0.01 0.01 0.00
C6 0.00 0.01 0.00
C7 0.00 0.02 0.01
C8 -0.01 0.00 0.00
N9 0.00 -0.04 -0.01
C10 -0.01 0.05 -0.02
C11 -0.34 0.07 0.27
C12 -2.56 0.22 2.35
C13 0.08 -0.12 0.07
H14 0.00 0.01 0.00
H15 0.00 0.00 0.00
H16 -0.01 0.00 0.00
H17 0.00 0.00 0.00
H18 0.00 0.00 0.00
H19 0.00 0.00 0.00
H20 0.00 -0.01 0.00
H21 0.00 0.00 -0.01
H22 0.01 -0.01 0.00
H23 0.00 -0.01 0.00
H24 0.01 0.00 0.00
H25 0.00 -0.01 0.00
H26 0.01 0.00 0.01
H27 0.01 -0.03 -0.01
H28 0.02 -0.01 0.00
H29 -0.19 0.03 0.23
H30 -0.23 -0.01 0.20
H31 3.20 -0.23 -3.08
H32 -0.03 0.02 0.01
H33 0.02 0.01 -0.01
H34 0.00 0.00 -0.01

# C=C(C)/C=C(/C)c1ccc([N+](=O)[O-])cc1

Positions:
C1 2.77 -2.45 1.40
C2 1.81 -1.64 0.93
C3 0.39 -2.11 0.88
C4 2.21 -0.31 0.48
C5 1.48 0.70 -0.03
C6 2.13 2.00 -0.42
C7 0.01 0.67 -0.26
C8 -0.50 0.27 -1.49
C9 -1.87 0.28 -1.73
C10 -2.71 0.71 -0.72
N11 -4.16 0.72 -0.96
O12 -4.56 0.35 -2.06
O13 -4.89 1.10 -0.06
C14 -2.24 1.14 0.51
C15 -0.87 1.12 0.73
H16 3.80 -2.13 1.45
H17 2.55 -3.45 1.76
H18 0.00 -2.09 -0.14
H19 -0.26 -1.48 1.48
H20 0.32 -3.13 1.26
H21 3.27 -0.11 0.58
H22 3.20 1.98 -0.23
H23 1.69 2.83 0.14
H24 1.96 2.21 -1.48
H25 0.18 -0.07 -2.26
H26 -2.24 0.00 -2.56
H27 -2.93 1.47 1.26
H28 -0.48 1.45 1.68

Forces:
C1 -0.01 0.01 0.01
C2 0.01 0.01 0.00
C3 0.00 0.00 0.00
C4 -0.01 0.02 -0.01
C5 0.02 -0.03 0.03
C6 0.01 0.00 0.00
C7 0.00 -0.01 -0.02
C8 -0.04 0.05 0.10
C9 2.48 1.97 5.81
C10 0.06 0.02 0.06
N11 0.04 0.02 0.04
O12 0.04 -0.02 -0.04
O13 -0.01 0.00 0.01
C14 -0.05 0.01 0.04
C15 0.04 0.00 -0.02
H16 0.01 0.00 0.00
H17 0.00 -0.01 -0.01
H18 0.00 0.00 0.00
H19 -0.01 0.01 0.00
H20 0.00 -0.02 0.00
H21 0.00 0.00 0.00
H22 -0.01 0.00 -0.01
H23 0.00 0.00 0.00
H24 0.00 0.00 0.00
H25 0.01 -0.01 -0.03
H26 -2.58 -2.03 -5.97
H27 0.01 0.00 0.00
H28 0.00 0.00 0.00

# COC/C(O)=C/F

Positions:
C1 1.71 -1.36 0.83
O2 0.54 -0.58 0.77
C3 0.33 -0.08 -0.52
C4 -0.91 0.75 -0.53
O5 -1.17 1.27 -1.76
C6 -1.68 0.97 0.53
F7 -2.78 1.74 0.38
H8 1.65 -2.22 0.15
H9 1.81 -1.72 1.85
H10 2.60 -0.77 0.57
H11 1.26 0.60 -0.88
H12 0.21 -0.90 -1.24
H13 -1.98 1.78 -1.70
H14 -1.51 0.58 1.52

Forces:
C1 0.01 -0.03 0.05
O2 0.03 0.11 -0.20
C3 1.67 1.22 -0.48
C4 0.12 0.03 -0.04
O5 0.00 -0.02 0.00
C6 0.00 -0.01 0.02
F7 0.01 -0.01 0.00
H8 0.00 0.00 -0.01
H9 0.00 0.00 -0.03
H10 -0.02 0.01 0.00
H11 -1.92 -1.39 0.72
H12 0.11 0.06 -0.02
H13 -0.01 0.01 0.00
H14 0.00 0.01 -0.01